Effects of one substituent (calculated, gas phase, 298.15 K, ±0.6 kcal/mol)

**Bond dissociation enthalpy**

substituent: molecule, product, bond dissociation enthalpy (kcal/mol)
nitro: O=C(CS)c1cccc([N+](=O)[O-])c1, O=C([CH]S)c1cccc([N+](=O)[O-])c1 + [H], 80.7
acetyl: CC(=O)c1cccc(C(=O)CS)c1, CC(=O)c1cccc(C(=O)[CH]S)c1 + [H], 80.7
carboxy: O=C(O)c1cccc(C(=O)CS)c1, O=C(O)c1cccc(C(=O)[CH]S)c1 + [H], 80.7
trifluoromethyl: O=C(CS)c1cccc(C(F)(F)F)c1, O=C([CH]S)c1cccc(C(F)(F)F)c1 + [H], 80.8
methylthio: CSc1cccc(C(=O)CS)c1, CSc1cccc(C(=O)[CH]S)c1 + [H], 80.9
ethynyl: C#Cc1cccc(C(=O)CS)c1, C#Cc1cccc(C(=O)[CH]S)c1 + [H], 80.9
tert-butyl: CC(C)(C)c1cccc(C(=O)CS)c1, CC(C)(C)c1cccc(C(=O)[CH]S)c1 + [H], 81.0
acetoxy: CC(=O)Oc1cccc(C(=O)CS)c1, CC(=O)Oc1cccc(C(=O)[CH]S)c1 + [H], 81.1
phenyl: O=C(CS)c1cccc(-c2ccccc2)c1, O=C([CH]S)c1cccc(-c2ccccc2)c1 + [H], 81.2
amino: Nc1cccc(C(=O)CS)c1, Nc1cccc(C(=O)[CH]S)c1 + [H], 81.2
dimethylamino: CN(C)c1cccc(C(=O)CS)c1, CN(C)c1cccc(C(=O)[CH]S)c1 + [H], 81.2
methylsulfonyl: CS(=O)(=O)c1cccc(C(=O)CS)c1, CS(=O)(=O)c1cccc(C(=O)[CH]S)c1 + [H], 81.7

substituent: molecule, product, bond dissociation enthalpy (kcal/mol)
tert-butyl: CC(=O)c1c[nH]c2cc(C(C)(C)C)ccc12, CC(=O)c1c[nH]c2cc(C(C)(C)C)[c]cc12 + [H], 111.5
phenyl: CC(=O)c1c[nH]c2cc(-c3ccccc3)ccc12, CC(=O)c1c[nH]c2cc(-c3ccccc3)[c]cc12 + [H], 112.7
aminomethyl: CC(=O)c1c[nH]c2cc(CN)ccc12, CC(=O)c1c[nH]c2cc(CN)[c]cc12 + [H], 112.7
ethyl: CCc1ccc2c(C(C)=O)c[nH]c2c1, CCc1[c]cc2c(C(C)=O)c[nH]c2c1 + [H], 112.8
methyl: CC(=O)c1c[nH]c2cc(C)ccc12, CC(=O)c1c[nH]c2cc(C)[c]cc12 + [H], 112.8
vinyl: C=Cc1ccc2c(C(C)=O)c[nH]c2c1, C=Cc1[c]cc2c(C(C)=O)c[nH]c2c1 + [H], 113.0
mercapto: CC(=O)c1c[nH]c2cc(S)ccc12, CC(=O)c1c[nH]c2cc(S)[c]cc12 + [H], 113.0
carboxy: CC(=O)c1c[nH]c2cc(C(=O)O)ccc12, CC(=O)c1c[nH]c2cc(C(=O)O)[c]cc12 + [H], 114.0
ethynyl: C#Cc1ccc2c(C(C)=O)c[nH]c2c1, C#Cc1[c]cc2c(C(C)=O)c[nH]c2c1 + [H], 114.2
bromo: CC(=O)c1c[nH]c2cc(Br)ccc12, CC(=O)c1c[nH]c2cc(Br)[c]cc12 + [H], 114.2
methylsulfonyl: CC(=O)c1c[nH]c2cc(S(C)(=O)=O)ccc12, CC(=O)c1c[nH]c2cc(S(C)(=O)=O)[c]cc12 + [H], 114.4
acetoxy: CC(=O)Oc1ccc2c(C(C)=O)c[nH]c2c1, CC(=O)Oc1[c]cc2c(C(C)=O)c[nH]c2c1 + [H], 114.8

**Hydrogenation of the C#C bond to C=C with [H][H]**

substituent: molecule, product, reaction enthalpy (kcal/mol)
methoxycarbonyl: COCC#CC(=O)OC, COCC=CC(=O)OC, -48.0
oxiranyl: COCC#CC1CO1, COCC=CC1CO1, -43.5
chloromethyl: COCC#CCCl, COCC=CCCl, -43.4
H: C#CCOC, C=CCOC, -42.0
benzyl: COCC#CCc1ccccc1, COCC=CCc1ccccc1, -41.6
2-oxopropyl: COCC#CCC(C)=O, COCC=CCC(C)=O, -41.1
aminomethyl: COCC#CCN, COCC=CCN, -41.0
2-hydroxyethyl: COCC#CCCO, COCC=CCCO, -40.7